Calculated electron affinities of radicals (isolated molecules, 298.15 K, ±0.6 kcal/mol)

radical: anion | electron affinity (kcal/mol)
CS[C]1C(=O)NC(=O)C1C1CCC1: CS[C-]1C(=O)NC(=O)C1C1CCC1 | 49.9
CSC1[C](C2CCC2)C(=O)NC1=O: CSC1C(=O)NC(=O)[C-]1C1CCC1 | 52.9
O=C1[CH]C(C2CC2)CCN1F: O=C1[CH-]C(C2CC2)CCN1F | 44.8